A relaxed molecule, calculated positions (Å). Atoms in the order of the SMILES, hydrogens last

## COC(CCC(=O)O)(OC)P(C)C

Bonds of each atom but hydrogen, with their lengths:
C1: O2 1.416, H14 1.086, H15 1.091, H16 1.091
O2: C1 1.416, C3 1.411
C3: O2 1.411, C4 1.527, O9 1.408, P11 1.902
C4: C3 1.527, C5 1.526, H17 1.087, H18 1.090
C5: C4 1.526, C6 1.506, H19 1.092, H20 1.087
C6: C5 1.506, O7 1.204, O8 1.348
O7: C6 1.204
O8: C6 1.348, H21 0.965
O9: C3 1.408, C10 1.424
C10: O9 1.424, H22 1.089, H23 1.087, H24 1.090
P11: C3 1.902, C12 1.838, C13 1.839
C12: P11 1.838, H25 1.089, H26 1.091, H27 1.087
C13: P11 1.839, H28 1.090, H29 1.089, H30 1.090

Positions:
C1 -1.051 1.693 1.343
O2 0.039 1.270 0.545
C3 -0.165 0.089 -0.200
C4 1.191 -0.177 -0.849
C5 2.322 -0.298 0.168
C6 2.839 1.052 0.589
O7 3.036 1.979 -0.153
O8 3.129 1.102 1.904
O9 -1.182 0.259 -1.159
C10 -0.959 1.285 -2.121
P11 -0.681 -1.361 0.918
C12 -2.515 -1.260 0.860
C13 -0.486 -2.737 -0.287
H14 -0.790 2.678 1.718
H15 -1.202 1.019 2.188
H16 -1.968 1.757 0.755
H17 1.121 -1.074 -1.459
H18 1.426 0.658 -1.509
H19 3.171 -0.811 -0.288
H20 2.028 -0.865 1.048
H21 3.488 1.984 2.062
H22 -0.540 2.176 -1.656
H23 -1.933 1.518 -2.543
H24 -0.297 0.946 -2.918
H25 -2.877 -1.099 -0.154
H26 -2.898 -2.209 1.238
H27 -2.885 -0.468 1.506
H28 -1.004 -3.606 0.119
H29 0.562 -3.006 -0.408
H30 -0.917 -2.489 -1.257